**Isomers (computed, isolated molecules, 298.15 K, machine-learned potential, ±0.3 kcal/mol)**

C9H16ClFN2O2S2

isomer	ΔH relative to the lowest isomer listed (kcal/mol)
CS[C@H]1[C@H](CN)S[C@@](C=O)(NO)[C@@](C)(F)[C@@H]1Cl	3.2
CS[C@H]1[C@H](Cl)[C@](C)(F)[C@](C=O)(NO)S[C@H]1CN	4.8
CS[C@H]1[C@H](CN)S[C@](C=O)(NO)[C@@](C)(F)[C@@H]1Cl	2.7
CS[C@H]1[C@H](CN)S[C@](C=O)(NO)[C@](C)(F)[C@@H]1Cl	0.0

C6H11NO2

isomer	ΔH relative to the lowest isomer listed (kcal/mol)
COC(=N)CCC(C)=O	16.3
CC(=O)NC[C@H](C)C=O	2.1
CC(C)CC(=N)C(=O)O	0.6
COCC(=N)CC(C)=O	30.1
C[C@H](CC1CC1)[N+](=O)[O-]	84.5
CCCC(=N)CC(=O)O	0.0
COCC(=C=O)N(C)C	61.7
COCCC(=C=O)CN	47.1

C10H10ClNO

isomer	ΔH relative to the lowest isomer listed (kcal/mol)
O=C1N[C@H](Cl)[C@H]1Cc1ccccc1	0.0
O=C1N[C@H](Cl)[C@@H]1Cc1ccccc1	1.5